Geometry and vibrations (calculated, isolated molecules, Å, at the energy minimum):

CSc1cccc(NC[C@@H]2C[C@H]3S[C@H]3C2)c1, C13H17NS2:

Vibrational wavenumbers, cm⁻¹: 25, 40, 44, 51, 97, 125, 170, 192, 208, 227, 255, 264, 284, 330, 343, 420, 435, 438, 459, 536, 580, 591, 600, 617, 667, 696, 706, 744, 753, 777, 849, 863, 866, 890, 902, 934, 952, 976, 977, 987, 990, 995, 1007, 1045, 1058, 1102, 1114, 1122, 1138, 1142, 1157, 1172, 1189, 1221, 1271, 1285, 1297, 1305, 1310, 1319, 1341, 1356, 1363, 1365, 1388, 1410, 1449, 1476, 1481, 1492, 1494, 1503, 1525, 1542, 1625, 1650, 2968, 3019, 3025, 3033, 3046, 3058, 3104, 3112, 3137, 3148, 3174, 3181, 3190, 3192, 3194, 3223, 3588
Zero-point energy: 723.5 kJ/mol
Entropy at 298.15 K (vibrations below 60 cm^-1 counted as 60): 530.1 J/(mol K)
Rotational constants (GHz): 1.229, 0.142, 0.131

33
C13H17NS2
H -3.524 -2.372 -3.462
N 0.372 -0.001 -0.889
H 0.647 0.364 -1.787
H -1.345 -0.502 0.163
H 3.694 -0.270 4.871
C 1.354 0.145 0.084
C -1.838 -1.264 -2.458
C 3.390 0.342 2.011
C 3.695 0.281 0.650
C -3.169 -1.396 -3.165
S -3.608 -0.053 -4.313
H -0.985 -1.405 -3.119
H 3.563 1.498 4.663
C -3.364 0.380 -1.523
H 2.757 0.697 6.022
C 2.056 0.310 2.400
C -1.875 0.129 -1.810
H -3.617 1.439 -1.506
H -3.633 -0.047 -0.552
C 2.703 0.181 -0.305
H -1.538 0.866 -2.542
H 2.956 0.121 -1.355
S 1.511 0.383 4.071
C -4.101 -0.393 -2.595
C 3.045 0.596 4.978
C 1.041 0.219 1.439
H 4.730 0.306 0.339
H -5.148 -0.623 -2.466
H 0.011 0.209 1.767
C -1.018 0.245 -0.566
H 4.185 0.411 2.736
H -1.785 -2.031 -1.679
H -1.160 1.232 -0.104

CSc1cccc(NCc2nnc(CCO)cc2C)c1, C15H19N3OS:

Vibrational wavenumbers, cm⁻¹: 18, 25, 32, 40, 54, 88, 118, 136, 144, 158, 180, 191, 199, 228, 232, 249, 260, 275, 333, 347, 388, 424, 435, 444, 474, 489, 525, 545, 579, 589, 606, 624, 640, 697, 707, 744, 754, 764, 774, 820, 851, 860, 874, 910, 920, 938, 974, 977, 989, 996, 1006, 1020, 1022, 1067, 1077, 1107, 1110, 1127, 1133, 1164, 1183, 1192, 1223, 1228, 1242, 1262, 1277, 1311, 1339, 1346, 1358, 1362, 1374, 1402, 1417, 1429, 1442, 1456, 1464, 1472, 1477, 1492, 1494, 1499, 1512, 1513, 1518, 1541, 1590, 1628, 1645, 1653, 2947, 3009, 3011, 3034, 3041, 3044, 3080, 3101, 3107, 3134, 3136, 3147, 3179, 3180, 3193, 3196, 3207, 3582, 3731
Zero-point energy: 842.5 kJ/mol
Entropy at 298.15 K (vibrations below 60 cm^-1 counted as 60): 610.3 J/(mol K)
Rotational constants (GHz): 0.539, 0.119, 0.098

39
C15H19N3OS
C -3.989 -2.880 -3.006
H -2.940 -2.892 -3.292
C -2.606 1.959 -1.310
H 4.700 -0.746 3.228
S -4.790 -1.361 -3.525
H 1.575 3.488 0.626
H -5.149 1.407 -3.503
H -4.090 -3.035 -1.934
H 2.592 3.489 2.071
C 4.351 -1.237 2.317
N -1.162 0.325 -0.238
C -0.248 1.335 0.205
H -4.508 -3.679 -3.530
C 3.042 0.903 1.959
H -2.515 -1.413 -1.609
H -0.721 1.983 0.951
H 0.849 3.237 2.205
C 1.730 3.023 1.599
C -2.188 0.643 -1.108
H 3.816 1.450 2.481
C -2.849 -0.399 -1.781
N 1.141 -0.577 0.676
H -3.992 3.239 -2.322
H -2.121 2.777 -0.799
H 4.943 -3.144 3.096
H -0.736 -0.583 -0.341
C 4.076 -2.708 2.602
O 3.861 -3.456 1.427
H 3.083 -3.061 1.015
H 5.159 -1.170 1.585
C 0.990 0.728 0.809
C -4.325 1.196 -2.835
C 1.936 1.546 1.462
H 3.223 -2.793 3.283
H 0.062 1.996 -0.618
N 2.222 -1.190 1.168
C -3.906 -0.128 -2.636
C -3.672 2.217 -2.171
C 3.156 -0.486 1.795

CSc1cccc(NN)c1S(=O)(=O)Nc1c[nH]c(N)n1, C10H14N6O2S2:

Vibrational wavenumbers, cm⁻¹: 20, 29, 42, 53, 83, 97, 125, 147, 164, 186, 198, 206, 224, 253, 259, 268, 278, 309, 320, 342, 360, 384, 396, 436, 451, 476, 501, 524, 567, 572, 588, 600, 637, 666, 705, 710, 725, 732, 735, 740, 761, 791, 795, 811, 874, 878, 913, 952, 985, 987, 1000, 1019, 1027, 1063, 1105, 1139, 1153, 1157, 1189, 1199, 1231, 1260, 1289, 1293, 1328, 1348, 1356, 1368, 1391, 1412, 1456, 1479, 1487, 1493, 1535, 1542, 1610, 1618, 1629, 1642, 1666, 1692, 3047, 3142, 3152, 3187, 3216, 3221, 3305, 3452, 3488, 3545, 3551, 3614, 3643, 3683
Zero-point energy: 683.6 kJ/mol
Entropy at 298.15 K (vibrations below 60 cm^-1 counted as 60): 598.1 J/(mol K)
Rotational constants (GHz): 0.322, 0.293, 0.252

34
C10H14N6O2S2
C -1.200 1.018 -2.545
H -1.583 -4.017 -1.186
C -0.735 -3.374 -0.961
H -0.747 -2.511 -1.623
C 0.168 -0.366 1.398
H -0.803 -0.154 -4.085
H -0.858 3.087 -2.374
C -1.924 0.754 -0.561
S -0.991 -2.828 0.742
H 0.288 2.091 2.352
H 3.679 -1.563 0.305
C 2.694 -1.228 0.601
H -1.834 2.907 0.004
C -1.705 2.091 -0.680
H 0.180 -3.946 -1.077
C 0.352 -1.669 0.894
H 2.787 2.864 1.481
N 2.255 2.590 2.296
C 2.531 0.057 1.078
N 1.146 1.833 1.895
N -1.613 0.082 -1.725
H 1.759 -3.106 0.153
N -2.395 0.040 0.557
H 3.383 0.715 1.133
O -1.975 -0.915 2.786
S -1.466 0.090 1.916
N -1.224 2.244 -1.973
H -2.585 -0.933 0.330
N -0.714 0.818 -3.831
H 2.861 2.040 2.897
C 1.270 0.528 1.481
H -1.169 1.396 -4.522
C 1.617 -2.096 0.505
O -1.449 1.457 2.340

CSc1cccc(O)c1CCc1ccc(C(N)=O)cc1, C16H17NO2S:

Vibrational wavenumbers, cm⁻¹: 24, 32, 38, 54, 68, 78, 95, 120, 176, 200, 216, 226, 272, 285, 300, 306, 343, 349, 364, 375, 409, 414, 420, 483, 493, 513, 535, 552, 566, 580, 601, 637, 646, 698, 722, 739, 750, 777, 786, 791, 814, 852, 868, 885, 892, 949, 962, 975, 978, 981, 992, 1000, 1031, 1038, 1092, 1095, 1125, 1142, 1152, 1176, 1180, 1203, 1216, 1225, 1239, 1259, 1326, 1331, 1337, 1342, 1358, 1361, 1374, 1383, 1443, 1477, 1481, 1494, 1498, 1502, 1511, 1550, 1616, 1624, 1628, 1644, 1660, 1757, 3036, 3047, 3047, 3080, 3100, 3139, 3148, 3168, 3177, 3189, 3193, 3210, 3213, 3226, 3602, 3734, 3788
Zero-point energy: 784.4 kJ/mol
Entropy at 298.15 K (vibrations below 60 cm^-1 counted as 60): 589.8 J/(mol K)
Rotational constants (GHz): 0.654, 0.166, 0.154

37
C16H17NO2S
O 1.904 -1.168 0.373
H -0.361 0.129 3.217
H -0.549 -3.036 -5.532
C 1.737 0.165 0.612
H -1.067 4.816 3.428
H -1.341 -3.156 1.005
H 1.479 3.978 1.123
C 0.669 2.052 1.654
H -1.999 0.472 1.360
H -1.218 -1.687 -4.712
H 1.066 -1.629 0.475
H -0.832 -4.273 -1.158
H -1.203 0.649 -0.946
C 0.760 0.656 1.485
C -1.143 -0.431 -0.989
C 2.628 1.017 -0.036
H 0.670 4.661 3.116
N -0.631 -2.499 -4.688
C 1.546 2.910 0.993
S -0.593 2.641 2.741
C -0.166 -0.273 2.221
C -1.512 -0.493 1.502
H -0.476 4.844 1.758
C -0.928 -3.199 -1.097
H -0.700 -0.455 -3.077
O -0.073 -4.345 -3.513
H 0.323 -1.238 2.373
C 2.528 2.383 0.160
C -1.206 -2.566 0.107
H -2.158 -1.099 2.139
H 3.212 3.050 -0.344
C -0.465 -3.194 -3.524
C -1.317 -1.173 0.178
H 3.371 0.587 -0.690
C -0.764 -2.450 -2.261
C -0.322 4.414 2.745
C -0.869 -1.061 -2.197

CSc1cccc([P@](C)[C@@H](C#CO)C(F)(F)F)c1Br, C12H11BrF3OPS:

Vibrational wavenumbers, cm⁻¹: 20, 32, 35, 50, 57, 77, 89, 116, 130, 141, 145, 149, 157, 188, 210, 237, 266, 276, 278, 292, 302, 316, 356, 374, 398, 420, 445, 451, 470, 510, 531, 555, 559, 695, 700, 718, 728, 728, 748, 788, 799, 870, 883, 905, 915, 934, 977, 996, 998, 1039, 1108, 1130, 1159, 1174, 1199, 1217, 1227, 1246, 1280, 1284, 1306, 1324, 1352, 1381, 1401, 1467, 1470, 1473, 1487, 1491, 1596, 1600, 2367, 3039, 3050, 3068, 3130, 3139, 3148, 3149, 3190, 3206, 3218, 3808
Zero-point energy: 538.0 kJ/mol
Entropy at 298.15 K (vibrations below 60 cm^-1 counted as 60): 639.0 J/(mol K)
Rotational constants (GHz): 0.392, 0.178, 0.146

30
C12H11BrF3OPS
H -4.125 -2.519 -1.058
C -0.166 -1.527 2.470
Br 0.561 2.694 -0.133
H 3.748 3.558 -2.903
H -0.625 -1.452 3.454
H 4.166 1.986 -2.193
C -1.839 0.460 1.260
F -2.180 2.070 2.942
C 1.780 -0.554 -2.410
F -3.935 1.202 2.054
C 0.950 0.937 -0.722
F -2.740 0.043 3.418
C -2.679 0.943 2.428
H -0.756 -2.208 1.857
S 1.927 2.078 -3.083
H 3.148 3.140 -1.286
H 0.648 -2.282 0.258
C 0.629 -0.140 0.116
C -2.894 -1.650 0.044
H 1.652 -2.643 -1.950
C -2.442 -0.686 0.601
C 1.459 -1.637 -1.606
O -3.349 -2.738 -0.534
H -1.785 1.306 0.573
H 2.231 -0.699 -3.381
C 1.532 0.752 -1.983
P -0.046 0.169 1.793
H 0.843 -1.918 2.597
C 3.395 2.747 -2.269
C 0.893 -1.429 -0.356

CSc1cccc(S(=O)(=O)Nc2ccncc2)c1S(N)(=O)=O, C12H13N3O4S3:

Vibrational wavenumbers, cm⁻¹: 20, 29, 41, 51, 96, 99, 122, 149, 166, 173, 180, 201, 204, 215, 238, 258, 260, 283, 302, 324, 345, 375, 391, 406, 415, 434, 496, 510, 528, 533, 544, 562, 576, 595, 630, 635, 675, 724, 729, 743, 750, 752, 797, 813, 844, 874, 878, 918, 933, 951, 979, 980, 1000, 1006, 1009, 1010, 1064, 1090, 1101, 1107, 1110, 1152, 1172, 1197, 1213, 1227, 1238, 1248, 1281, 1283, 1344, 1350, 1391, 1400, 1416, 1441, 1463, 1471, 1489, 1494, 1532, 1560, 1594, 1608, 1631, 1641, 3052, 3144, 3166, 3176, 3178, 3195, 3196, 3210, 3230, 3233, 3500, 3518, 3657
Zero-point energy: 667.0 kJ/mol
Entropy at 298.15 K (vibrations below 60 cm^-1 counted as 60): 615.9 J/(mol K)
Rotational constants (GHz): 0.377, 0.174, 0.161

35
C12H13N3O4S3
O -0.678 -2.329 0.271
C -1.809 -0.262 -4.162
H -1.966 0.808 -4.047
H 1.517 3.111 -1.472
H 1.516 1.218 3.611
N -1.612 2.491 3.613
C 1.138 -0.005 -0.192
S 1.733 -0.825 1.289
H 0.187 3.191 4.316
C -2.222 1.477 2.995
S -0.261 -2.252 -1.098
H 0.660 -4.062 -1.958
C 0.489 -0.633 -1.279
S -0.052 -0.660 -4.055
N 0.478 -0.940 2.334
C -1.569 0.339 2.543
C 0.728 1.423 -2.531
N 0.960 -3.261 -1.425
H 1.563 -3.435 -0.631
C -0.198 0.232 2.757
O -1.252 -2.460 -2.096
C -0.296 2.368 3.806
H -2.122 -0.564 -5.159
H -0.151 -1.653 1.977
C 0.364 0.073 -2.489
C 1.499 1.336 -0.270
C 1.248 2.066 -1.424
H -2.110 -0.444 2.029
H -3.288 1.582 2.844
O 2.097 -2.161 0.943
H 2.006 1.786 0.569
O 2.693 0.055 1.862
H -2.364 -0.824 -3.417
H 0.615 1.946 -3.470
C 0.457 1.269 3.412